Geometry, computed (isolated molecules, Å, at the energy minimum):

38
C11H18N6O3
H -0.246 -2.277 -0.716
N -4.355 -0.255 -0.170
H 1.924 -0.822 0.844
H -4.140 4.615 1.468
C 1.582 -1.619 0.163
H -0.189 2.997 0.536
C -0.227 -0.114 -0.596
H -0.455 -1.624 0.917
C 0.582 0.171 -1.873
H 0.373 1.187 -2.214
H 1.922 -3.108 1.544
O -2.678 3.374 0.919
N -2.951 -0.160 1.500
N -0.026 0.908 0.440
C -2.915 0.975 0.877
C 0.087 -1.503 -0.021
C -2.013 2.130 1.164
H 0.955 1.120 0.538
C 3.563 -2.727 0.359
H -1.287 -0.090 -0.857
N -3.877 -0.893 0.788
C -3.728 3.635 1.718
H -1.713 2.053 2.207
O -4.141 2.900 2.567
H 2.607 0.110 -2.638
C 2.091 -0.036 -1.688
N 2.119 -2.911 0.572
O -3.729 1.033 -0.164
C 2.302 -1.438 -1.155
H 4.102 -2.322 -1.582
N 3.671 -1.832 -0.812
C -0.784 2.129 0.254
H 0.232 -0.501 -2.661
H 1.851 -2.145 -1.864
H 2.516 0.687 -0.986
H -1.115 2.281 -0.778
H 4.053 -3.684 0.182
H 4.040 -2.246 1.220
SMILES: O=CO[C@H](CN[C@H]1CC[C@H]2NCN[C@@H]2C1)c1nnno1

38
C11H18N6O3
C -0.434 -2.449 0.831
H 0.148 1.614 -1.854
N -0.187 1.229 0.157
N -2.795 3.706 -0.236
C -1.868 3.211 -0.991
C 1.801 -2.072 -0.219
H 1.430 -2.389 1.855
C -0.698 -0.978 1.046
H 2.869 -2.285 -0.182
N -3.962 3.221 -0.790
H 0.173 1.516 1.059
C 1.053 -2.764 0.894
O 0.011 4.255 -1.930
H 1.416 2.289 -0.822
C -0.400 3.410 -0.843
H -0.387 -0.457 -1.001
C 1.549 -0.566 -0.076
C 1.102 5.002 -1.685
C 0.057 -0.198 -0.033
N -1.020 -3.392 1.778
O 1.736 4.994 -0.670
H -0.225 3.923 0.101
C -0.144 -4.585 1.689
H -0.651 -5.396 1.170
H -0.334 -0.677 2.035
C 0.344 2.084 -0.889
N -3.747 2.506 -1.788
H 1.429 -2.424 -1.187
H -0.933 -2.999 2.707
H 1.317 5.618 -2.561
N 1.084 -4.223 0.942
H 0.105 -4.921 2.694
H 2.012 -0.216 0.853
H 2.034 -0.027 -0.892
O -2.335 2.464 -1.976
H 0.993 -4.568 -0.007
H -1.759 -0.736 0.994
H -0.784 -2.722 -0.174
SMILES: O=CO[C@H](CN[C@H]1CC[C@@H]2NCN[C@H]2C1)c1nnno1

38
C11H18N6O3
C 3.381 1.234 -2.081
H 3.363 2.248 -1.683
O -1.671 -1.313 3.919
H -1.586 1.360 -1.358
H 0.988 -0.160 -3.792
H -1.948 -2.856 5.146
N 2.818 0.307 -1.084
O -2.898 1.415 3.194
C -0.824 0.653 -1.686
N 2.574 1.137 -3.316
H -0.100 1.926 -3.290
H 0.026 -0.925 1.852
C -0.265 -0.079 -0.476
C 1.859 -0.527 -1.815
C -1.955 -0.754 2.624
O -2.885 -3.137 3.362
C -0.976 -1.250 1.572
H 0.201 0.660 0.184
N -2.421 2.752 3.266
H 2.416 -1.348 -2.277
N -1.360 -0.662 0.296
H 1.234 -1.601 -0.066
C 1.363 0.402 -2.934
N -0.793 1.460 2.610
H 3.087 0.582 -3.987
C -2.215 -2.523 4.141
H 2.319 0.845 -0.387
H -1.317 -0.072 -2.344
H -2.973 -1.009 2.337
N -1.221 2.731 2.926
H 0.243 -1.884 -1.491
H -1.857 -1.338 -0.270
C 0.772 -1.110 -0.926
C 0.291 1.367 -2.441
H 0.756 2.103 -1.779
C -1.845 0.725 2.791
H -0.992 -2.340 1.575
H 4.414 0.978 -2.313
SMILES: O=CO[C@H](CN[C@@H]1CC[C@H]2NCN[C@H]2C1)c1nnno1